**Computed reaction enthalpies from bond strengths (isolated molecules, 298.15 K, bond dissociation enthalpies in kJ/mol, ±2 kJ/mol)**

NCc1ccc(C(F)(F)F)s1 + hydrogen peroxide (OO) -> NCO + Oc1ccc(C(F)(F)F)s1; broken C-C in NCc1ccc(C(F)(F)F)s1 421.9, O-O in hydrogen peroxide (OO) 209.5; formed C-O in NCO 386.6, C-O in Oc1ccc(C(F)(F)F)s1 466.5; ΔH 631.4 - 853.1 = -221.7 kJ/mol

COCCSCCCO + hydrogen fluoride (F) -> COCCF + OCCCS; broken C-S in COCCSCCCO 316.1, F-H in hydrogen fluoride (F) 570.3; formed C-F in COCCF 470.2, S-H in OCCCS 361.5; ΔH 886.4 - 831.7 = 54.7 kJ/mol

CN(C)c1cc(C(N)=O)ccn1 + chloromethane (CCl) -> CC(=O)c1ccnc(N(C)C)c1 + NCl; broken C-N in CN(C)c1cc(C(N)=O)ccn1 414.8, C-Cl in chloromethane (CCl) 349.7; formed C-C in CC(=O)c1ccnc(N(C)C)c1 358.5, N-Cl in NCl 256.4; ΔH 764.5 - 614.9 = 149.6 kJ/mol

NC(=O)c1ccc2c(C3CC3)c[nH]c2c1 + chlorine (ClCl) -> NC(=O)c1ccc2c(Cl)c[nH]c2c1 + chlorocyclopropane (ClC1CC1); broken C-C in NC(=O)c1ccc2c(C3CC3)c[nH]c2c1 500.5, Cl-Cl in chlorine (ClCl) 242.0; formed C-Cl in NC(=O)c1ccc2c(Cl)c[nH]c2c1 426.3, C-Cl in chlorocyclopropane (ClC1CC1) 383.8; ΔH 742.5 - 810.1 = -67.6 kJ/mol